# Conformers (computed, gas phase, atoms numbered as in the SMILES, hydrogens last, machine-learned potential, ±0.1 kcal/mol)

## C[C@](C#C[C@]12CC[C@@H]1CC[C@@H]2CN)(CB(O)O)Oc1nn[nH]n1

| conformer | shape | energy above the lowest (kcal/mol) |
| --- | --- | --- |
| 1 | C10-C11-C12-N13 66°; C11-C12-N13-H39 -178°; C1-C2-C14-B15 -68°; C2-C14-B15-O16 -91°; C14-B15-O16-H43 7°; hydrogen bond O16-H···N20 2.00 Å | 0.00 |
| 2 | C10-C11-C12-N13 -178°; C11-C12-N13-H39 67°; C1-C2-C14-B15 -63°; C2-C14-B15-O16 -26°; C14-B15-O16-H43 0° | 0.19 |
| 3 | C10-C11-C12-N13 63°; C11-C12-N13-H39 -169°; C1-C2-C14-B15 -69°; C2-C14-B15-O16 -92°; C14-B15-O16-H43 6°; hydrogen bond O16-H···N20 2.01 Å | 0.19 |
| 4 | C10-C11-C12-N13 -179°; C11-C12-N13-H39 -177°; C1-C2-C14-B15 161°; C2-C14-B15-O16 -48°; C14-B15-O16-H43 17° | 4.00 |
| 5 | C10-C11-C12-N13 60°; C11-C12-N13-H39 62°; C1-C2-C14-B15 73°; C2-C14-B15-O16 -65°; C14-B15-O16-H43 180° | 4.28 |

## CC(C)c1ccc2cc(O)oc2c1

| conformer | shape | energy above the lowest (kcal/mol) |
| --- | --- | --- |
| 1 | C1-C2-C4-C5 117°; C8-C9-O10-H24 -179° | 0.00 |
| 2 | C1-C2-C4-C5 -63°; C8-C9-O10-H24 179° | 0.03 |
| 3 | C1-C2-C4-C5 118°; C8-C9-O10-H24 -1° | 0.92 |
| 4 | C1-C2-C4-C5 -62°; C8-C9-O10-H24 0° | 0.96 |

## CN(/C=C/CN)CN

| conformer | shape | energy above the lowest (kcal/mol) |
| --- | --- | --- |
| 1 | C1-N2-C3-C4 -7°; C3-C4-C5-N6 -124°; C4-C5-N6-H16 64°; C1-N2-C7-N8 -67°; N2-C7-N8-H20 63° | 0.00 |
| 2 | C1-N2-C3-C4 7°; C3-C4-C5-N6 -116°; C4-C5-N6-H16 62°; C1-N2-C7-N8 67°; N2-C7-N8-H20 -63° | 0.04 |
| 3 | C1-N2-C3-C4 -8°; C3-C4-C5-N6 -120°; C4-C5-N6-H16 -66°; C1-N2-C7-N8 -67°; N2-C7-N8-H20 -56° | 0.20 |
| 4 | C1-N2-C3-C4 152°; C3-C4-C5-N6 123°; C4-C5-N6-H16 177°; C1-N2-C7-N8 -71°; N2-C7-N8-H20 64° | 1.05 |
| 5 | C1-N2-C3-C4 8°; C3-C4-C5-N6 -110°; C4-C5-N6-H16 -64°; C1-N2-C7-N8 63°; N2-C7-N8-H20 73° | 1.37 |